Conformers (calculated, gas phase, atoms numbered as in the SMILES, hydrogens last, from a machine-learned potential, ±0.4 kJ/mol):

**CP(C)C/C(O)=C\[Si](C)(C)C**

conformer,shape,relative energy (kJ/mol)
1,C1-P2-C4-C5 75°; P2-C4-C5-O6 -70°; C4-C5-O6-H20 -179°; C5-C7-Si8-C9 -178°,0.00
2,C1-P2-C4-C5 -175°; P2-C4-C5-O6 -74°; C4-C5-O6-H20 179°; C5-C7-Si8-C9 -56°,1.04
3,C1-P2-C4-C5 176°; P2-C4-C5-O6 53°; C4-C5-O6-H20 -15°; C5-C7-Si8-C9 -61°,1.15
4,C1-P2-C4-C5 -59°; P2-C4-C5-O6 -55°; C4-C5-O6-H20 -179°; C5-C7-Si8-C9 -63°,3.42

**CS(=O)(=O)c1cnc(CO)cn1**

conformer,shape,relative energy (kJ/mol)
1,C1-S2-C5-C6 131°; N7-C8-C9-O10 -8°; C8-C9-O10-H19 9°; hydrogen bond O10-H···N7 2.03 Å,0.00
2,C1-S2-C5-C6 -134°; N7-C8-C9-O10 -8°; C8-C9-O10-H19 9°; hydrogen bond O10-H···N7 2.03 Å,0.18
3,C1-S2-C5-C6 -133°; N7-C8-C9-O10 177°; C8-C9-O10-H19 177°,3.03